Reaction enthalpies from bond strengths (computed, isolated molecules, 298.15 K, bond dissociation enthalpies in kcal/mol, ±0.5 kcal/mol):

N#Cn1ccnn1 + OO → N#CO + On1ccnn1; broken C-N in N#Cn1ccnn1 108.9, O-O in OO 50.1; formed C-O in N#CO 117.6, N-O in On1ccnn1 67.5; ΔH 159.0 - 185.1 = -26.1 kcal/mol